Computed conformers (gas phase, atoms numbered as in the SMILES, hydrogens last, ±0.4 kJ/mol)

**COc1cn(/C=C(/SC)[C@@H]2CCCNCN2)cc1B(O)O**

conformer  shape                                                                                           energy above the lowest (kJ/mol)
1          C1-O2-C3-C4 0°; C4-N5-C6-C7 -32°; C6-C7-S8-C9 108°; C6-C7-C10-C11 -135°; C17-C18-B19-O20 179°   0.0
2          C1-O2-C3-C4 1°; C4-N5-C6-C7 145°; C6-C7-S8-C9 108°; C6-C7-C10-C11 -132°; C17-C18-B19-O20 2°     2.5
3          C1-O2-C3-C4 -2°; C4-N5-C6-C7 63°; C6-C7-S8-C9 86°; C6-C7-C10-C11 34°; C17-C18-B19-O20 180°      16.3
4          C1-O2-C3-C4 0°; C4-N5-C6-C7 119°; C6-C7-S8-C9 128°; C6-C7-C10-C11 91°; C17-C18-B19-O20 0°       26.7
5          C1-O2-C3-C4 -112°; C4-N5-C6-C7 137°; C6-C7-S8-C9 -76°; C6-C7-C10-C11 -117°; C17-C18-B19-O20 1°  37.2

**COc1cn(/C=C(\SC)[C@@H]2CCCNCN2)cc1B(O)O**

conformer  shape                                                                                          energy above the lowest (kJ/mol)
1          C1-O2-C3-C4 1°; C4-N5-C6-C7 4°; C6-C7-S8-C9 98°; C6-C7-C10-C11 104°; C17-C18-B19-O20 0°        0.0
2          C1-O2-C3-C4 0°; C4-N5-C6-C7 -172°; C6-C7-S8-C9 -137°; C6-C7-C10-C11 89°; C17-C18-B19-O20 1°    12.1
3          C1-O2-C3-C4 -1°; C4-N5-C6-C7 -174°; C6-C7-S8-C9 90°; C6-C7-C10-C11 107°; C17-C18-B19-O20 1°    14.4
4          C1-O2-C3-C4 -106°; C4-N5-C6-C7 3°; C6-C7-S8-C9 98°; C6-C7-C10-C11 104°; C17-C18-B19-O20 -15°   32.3
5          C1-O2-C3-C4 0°; C4-N5-C6-C7 -135°; C6-C7-S8-C9 43°; C6-C7-C10-C11 -117°; C17-C18-B19-O20 179°  33.5